# Enthalpies of homolysis (computed, isolated molecules, 298.15 K, some bonds left out, ±2 kJ/mol)

## FC(F)c1nnno1

| bond | radicals formed | enthalpy of homolysis (kJ/mol) |
| --- | --- | --- |
| C-F | [F] + F[CH]c1nnno1 | 447.0 |
| C-H | F[C](F)c1nnno1 + [H] | 405.9 |

## C#CCc1ccc(F)s1

| bond | radicals formed | enthalpy of homolysis (kJ/mol) |
| --- | --- | --- |
| C-H | [C]#CCc1ccc(F)s1 + [H] | 558.8 |
| C-F | C#CCc1cc[c]s1 + [F] | 518.9 |
| C-H | C#CCc1c[c]c(F)s1 + [H] | 492.6 |
| C-H | C#CCc1[c]cc(F)s1 + [H] | 483.0 |
| C-C | [C]#C + [CH2]c1ccc(F)s1 | 452.0 |
| C-C | C#C[CH2] + Fc1cc[c]s1 | 398.7 |
| C-H | C#C[CH]c1ccc(F)s1 + [H] | 319.5 |